## Computed acidities (gas phase, 298.15 K, ±2 kJ/mol)

### NN=CC=Cc1ccncc1

{"ion_formed": "[NH-]N=CC=Cc1ccncc1", "atom": "N", "deprotonation_enthalpy_kj_per_mol": 1450.0}

### CC(=O)Nc1scnc1N(CC#N)COCF

{"ion_formed": "CC(=O)[N-]c1scnc1N(CC#N)COCF", "atom": "N", "deprotonation_enthalpy_kj_per_mol": 1372.1}
{"ion_formed": "CC(=O)Nc1scnc1N([CH-]C#N)COCF", "atom": "C", "deprotonation_enthalpy_kj_per_mol": 1459.7}
{"ion_formed": "[CH2-]C(=O)Nc1scnc1N(CC#N)COCF", "atom": "C", "deprotonation_enthalpy_kj_per_mol": 1493.5}

### FC(F)(F)c1nc(Cl)c[nH]1

{"ion_formed": "FC(F)(F)c1nc(Cl)c[n-]1", "atom": "N", "deprotonation_enthalpy_kj_per_mol": 1363.7}

### COC1CC(Cc2ccccc2)OC1=O

{"ion_formed": "CO[C-]1CC(Cc2ccccc2)OC1=O", "atom": "C", "deprotonation_enthalpy_kj_per_mol": 1540.6}